A distorted molecule, calculated positions (Å), relaxed positions (Å), forces (kJ/mol/Å, ±0.9) and work on the way back, half of force times distance (kJ/mol). Atoms in the order of the SMILES, hydrogens last

## C=C/C=C(/C(=O)C(C)C)c1ccc(Cl)cc1

atom x y z x0 y0 z0 Fx Fy Fz work
C1 4.005 1.814 0.469 4.005 1.814 0.469 -17.0 -5.5 -41.0 0.0
C2 2.856 1.140 0.619 2.856 1.140 0.619 79.9 20.4 351.9 0.0
C3 1.958 0.712 -0.312 2.033 0.758 -0.510 471.4 290.1 -836.9 107.2
C4 0.851 0.111 -0.448 0.851 0.111 -0.448 -418.9 -221.5 157.6 0.0
C5 0.184 -0.220 -1.757 0.184 -0.220 -1.757 38.6 17.8 -33.4 0.0
O6 0.824 -0.220 -2.791 0.824 -0.220 -2.791 -5.1 1.1 18.9 0.0
C7 -1.312 -0.467 -1.756 -1.312 -0.467 -1.756 0.4 -0.2 10.3 0.0
C8 -1.767 -1.112 -3.053 -1.767 -1.112 -3.053 2.4 -2.3 -1.7 0.0
C9 -2.016 0.875 -1.524 -2.016 0.875 -1.524 0.3 0.6 1.2 0.0
C10 0.203 -0.252 0.834 0.203 -0.252 0.834 -78.9 -42.6 13.0 0.0
C11 -0.181 0.730 1.749 -0.181 0.730 1.749 1.7 -2.7 -2.6 0.0
C12 -0.781 0.393 2.957 -0.781 0.393 2.957 1.0 -3.9 2.1 0.0
C13 -0.999 -0.945 3.252 -0.999 -0.945 3.252 1.4 -0.7 -2.2 0.0
Cl14 -1.749 -1.377 4.750 -1.749 -1.377 4.750 -0.6 -0.2 0.9 0.0
C15 -0.624 -1.945 2.362 -0.624 -1.945 2.362 -0.3 -1.1 4.7 0.0
C16 -0.029 -1.591 1.159 -0.029 -1.591 1.159 -1.1 -0.7 6.3 0.0
H17 4.616 2.079 1.319 4.616 2.079 1.319 -5.5 -4.5 2.5 0.0
H18 4.352 2.113 -0.511 4.352 2.113 -0.511 -3.0 -0.9 -3.6 0.0
H19 2.529 0.851 1.610 2.529 0.851 1.610 44.3 19.9 56.4 0.0
H20 2.411 0.991 -1.500 2.411 0.991 -1.500 -110.3 -68.7 296.0 0.0
H21 -1.551 -1.120 -0.914 -1.551 -1.120 -0.914 -0.1 0.7 -0.5 0.0
H22 -1.260 -2.060 -3.225 -1.260 -2.060 -3.225 -0.7 1.0 0.4 0.0
H23 -2.842 -1.293 -3.023 -2.842 -1.293 -3.023 1.7 0.7 0.8 0.0
H24 -1.547 -0.464 -3.899 -1.547 -0.464 -3.899 -0.2 0.3 -0.3 0.0
H25 -3.095 0.730 -1.494 -3.095 0.730 -1.494 1.0 -0.8 -0.3 0.0
H26 -1.786 1.563 -2.337 -1.786 1.563 -2.337 0.3 0.5 -1.1 0.0
H27 -1.711 1.337 -0.586 -1.711 1.337 -0.586 0.2 0.0 0.6 0.0
H28 -0.012 1.771 1.510 -0.012 1.771 1.510 -1.3 2.0 -0.7 0.0
H29 -1.081 1.156 3.660 -1.081 1.156 3.660 0.0 0.6 0.6 0.0
H30 -0.796 -2.982 2.614 -0.796 -2.982 2.614 0.0 1.2 0.2 0.0
H31 0.271 -2.367 0.467 0.271 -2.367 0.467 -1.3 -0.2 -0.1 0.0

Sum of the work: 107.2 kJ/mol. Energy above the relaxed shape: 121.2 kJ/mol